## Conformers, computed (isolated molecules, atoms numbered as in the SMILES, hydrogens last, from a machine-learned potential, ±0.1 kcal/mol)

### CO[C@H]1NC[C@H]2C[C@@H](C#Cc3c[nH]cc3OC(F)(F)F)CC[C@H]2N1

conformer,shape,relative energy (kcal/mol)
1,C1-O2-C3-N4 -59°; C14-C15-O16-C17 -88°; C15-O16-C17-F18 -176°; O2 on C3 equatorial; C7 on C6 axial; C22 on C23 equatorial; C5 on C6 equatorial; C9 on C8 equatorial; N24 on C23 axial,0.00
2,C1-O2-C3-N4 169°; C14-C15-O16-C17 -87°; C15-O16-C17-F18 -55°; O2 on C3 equatorial; C7 on C6 axial; C22 on C23 equatorial; C5 on C6 equatorial; C9 on C8 equatorial; N24 on C23 axial,3.30
3,C1-O2-C3-N4 68°; C14-C15-O16-C17 -88°; C15-O16-C17-F18 -176°,3.94
4,C1-O2-C3-N4 71°; C14-C15-O16-C17 4°; C15-O16-C17-F18 -180°; O2 on C3 equatorial; C7 on C6 axial; C22 on C23 equatorial; C5 on C6 equatorial; C9 on C8 equatorial; N24 on C23 axial,4.18

### CO[C@H]1NC[C@@H]2C[C@H](C#Cc3c[nH]cc3OC(F)(F)F)CC[C@H]2N1

conformer,shape,relative energy (kcal/mol)
1,C1-O2-C3-N4 71°; C14-C15-O16-C17 86°; C15-O16-C17-F18 -65°; O2 on C3 equatorial; C7 on C6 equatorial; C22 on C23 equatorial; C5 on C6 equatorial; C9 on C8 equatorial; N24 on C23 equatorial,0.00
2,C1-O2-C3-N4 70°; C14-C15-O16-C17 0°; C15-O16-C17-F18 -180°; O2 on C3 equatorial; C7 on C6 equatorial; C22 on C23 equatorial; C5 on C6 equatorial; C9 on C8 equatorial; N24 on C23 equatorial,0.88
3,C1-O2-C3-N4 71°; C14-C15-O16-C17 -180°; C15-O16-C17-F18 61°; O2 on C3 equatorial; C7 on C6 equatorial; C22 on C23 equatorial; C5 on C6 equatorial; C9 on C8 equatorial; N24 on C23 equatorial,3.46
4,C1-O2-C3-N4 66°; C14-C15-O16-C17 -87°; C15-O16-C17-F18 -56°,4.01
5,C1-O2-C3-N4 67°; C14-C15-O16-C17 -87°; C15-O16-C17-F18 -176°,4.18

### N#Cc1ccc(CC[C@H](Br)[C@H]2CO2)cc1

conformer,shape,relative energy (kcal/mol)
1,C5-C6-C7-C8 -77°; C6-C7-C8-C9 -58°; C7-C8-C9-Br10 -64°; C8-C9-C11-C12 -144°,0.00
2,C5-C6-C7-C8 105°; C6-C7-C8-C9 -58°; C7-C8-C9-Br10 -64°; C8-C9-C11-C12 -143°,0.00
3,C5-C6-C7-C8 -92°; C6-C7-C8-C9 179°; C7-C8-C9-Br10 -67°; C8-C9-C11-C12 -146°,0.96
4,C5-C6-C7-C8 93°; C6-C7-C8-C9 -177°; C7-C8-C9-Br10 66°; C8-C9-C11-C12 -138°,1.52
5,C5-C6-C7-C8 -120°; C6-C7-C8-C9 60°; C7-C8-C9-Br10 53°; C8-C9-C11-C12 -134°,1.68

### CN[C@H]1CC[C@@H](OC)[C@H]1NC(=O)[C@H]1CCC[C@H]2C[C@@]2(NO)C1

conformer,shape,relative energy (kcal/mol)
1,C1-N2-C3-C4 81°; C5-C6-O7-C8 -170°; C6-C9-N10-C11 -157°; C9-N10-C11-O12 -9°; N10-C11-C13-C14 145°; hydrogen bond N2-H···O12 2.18 Å,0.00
2,C1-N2-C3-C4 66°; C5-C6-O7-C8 -86°; C6-C9-N10-C11 -163°; C9-N10-C11-O12 -2°; N10-C11-C13-C14 158°,0.84
3,C1-N2-C3-C4 172°; C5-C6-O7-C8 -165°; C6-C9-N10-C11 -96°; C9-N10-C11-O12 6°; N10-C11-C13-C14 177°,1.63
4,C1-N2-C3-C4 71°; C5-C6-O7-C8 -84°; C6-C9-N10-C11 -60°; C9-N10-C11-O12 -14°; N10-C11-C13-C14 147°; hydrogen bond N2-H···O7 2.29 Å; hydrogen bond N10-H···N2 2.16 Å,1.93
5,C1-N2-C3-C4 174°; C5-C6-O7-C8 -164°; C6-C9-N10-C11 -91°; C9-N10-C11-O12 -7°; N10-C11-C13-C14 157°,3.52

### CN[C@H]1CC[C@@H](OC)[C@H]1NC(=O)[C@H]1CCC[C@@H]2C[C@]2(NO)C1

conformer,shape,relative energy (kcal/mol)
1,C1-N2-C3-C4 73°; C5-C6-O7-C8 -88°; C6-C9-N10-C11 -74°; C9-N10-C11-O12 -6°; N10-C11-C13-C14 117°; hydrogen bond N2-H···O7 2.24 Å; hydrogen bond N20-H···O12 2.00 Å,0.00
2,C1-N2-C3-C4 72°; C5-C6-O7-C8 -85°; C6-C9-N10-C11 -74°; C9-N10-C11-O12 1°; N10-C11-C13-C14 5°; hydrogen bond N2-H···O7 2.28 Å; hydrogen bond O21-H···O12 1.95 Å,3.01
3,C1-N2-C3-C4 175°; C5-C6-O7-C8 -177°; C6-C9-N10-C11 -120°; C9-N10-C11-O12 9°; N10-C11-C13-C14 -62°,3.52
4,C1-N2-C3-C4 73°; C5-C6-O7-C8 -81°; C6-C9-N10-C11 -171°; C9-N10-C11-O12 15°; N10-C11-C13-C14 107°; hydrogen bond N2-H···O7 2.28 Å; hydrogen bond N20-H···O12 2.08 Å,3.92
5,C1-N2-C3-C4 72°; C5-C6-O7-C8 -86°; C6-C9-N10-C11 -62°; C9-N10-C11-O12 -9°; N10-C11-C13-C14 -78°; hydrogen bond N2-H···O7 2.26 Å,4.13

### NCC/C=C/C(=O)CBr

conformer,shape,relative energy (kcal/mol)
1,H10-N1-C2-C3 177°; N1-C2-C3-C4 65°; C2-C3-C4-C5 -114°; C4-C5-C6-O7 175°; C5-C6-C8-Br9 -72°,0.00
2,H10-N1-C2-C3 60°; N1-C2-C3-C4 63°; C2-C3-C4-C5 -116°; C4-C5-C6-O7 175°; C5-C6-C8-Br9 -72°,0.22
3,H10-N1-C2-C3 -64°; N1-C2-C3-C4 65°; C2-C3-C4-C5 -118°; C4-C5-C6-O7 -4°; C5-C6-C8-Br9 -64°,0.24
4,H10-N1-C2-C3 -166°; N1-C2-C3-C4 -57°; C2-C3-C4-C5 -110°; C4-C5-C6-O7 177°; C5-C6-C8-Br9 -73°,0.34
5,H10-N1-C2-C3 61°; N1-C2-C3-C4 64°; C2-C3-C4-C5 -113°; C4-C5-C6-O7 -2°; C5-C6-C8-Br9 -61°,0.56